# Tautomeric equilibria (computed, isolated molecules, 298.15 K, from a machine-learned potential, ±2 kJ/mol)

tautomer A: tautomer B | ΔH (A to B) (kJ/mol) | ΔG (A to B) (kJ/mol) | B at equilibrium (%)
- C=CCOC(=O)NCSC: C=CCOC(O)=NCSC | 76 | 79 | <1
- C=CCOC(=O)NC[N+](=O)[O-]: C=CCOC(O)=NC[N+](=O)[O-] | 80 | 83 | <1
- C=CCOC(=O)NC[N+](=O)[O-]: C=CCOC(=O)NC=[N+]([O-])O | 51 | 48 | <1
- C=CCOC(=O)NC[N+](=O)[O-]: C=CCOC(O)=NC=[N+]([O-])O | 95 | 97 | <1
- CC(=O)CNC(=O)OCBr: CC(O)=CN=C(O)OCBr | 92 | 96 | <1
- CC(=O)CNC(=O)OCBr: CC(O)=CNC(=O)OCBr | 30 | 35 | <1
- CC(=O)CNC(=O)OCBr: CC(=O)CN=C(O)OCBr | 74 | 80 | <1
- CC(=O)CNC(=O)OCBr: C=C(O)CNC(=O)OCBr | 40 | 46 | <1
- CC(=O)CNC(=O)OCC(=O)O: CC(O)=CNC(=O)OCC(=O)O | 32 | 39 | <1
- CC(=O)CNC(=O)OCC(=O)O: C=C(O)CNC(=O)OC=C(O)O | 155 | 161 | <1
- CC(=O)CNC(=O)OCC(=O)O: CC(O)=CN=C(O)OC=C(O)O | 199 | 205 | <1
- CC(=O)CNC(=O)OCC(=O)O: C=C(O)CNC(=O)OCC(=O)O | 45 | 52 | <1
- CC(=O)CNC(=O)OCC(C)(C)C: CC(=O)CN=C(O)OCC(C)(C)C | 80 | 87 | <1
- CC(=O)CNC(=O)OCC(C)(C)C: CC(O)=CN=C(O)OCC(C)(C)C | 96 | 101 | <1
- CC(=O)CNC(=O)OCC(C)(C)C: CC(O)=CNC(=O)OCC(C)(C)C | 30 | 39 | <1
- CC(=O)CNC(=O)OCC(C)(C)C: C=C(O)CNC(=O)OCC(C)(C)C | 44 | 51 | <1
- CC(=O)CNC(=O)OCC(C)C: C=C(O)CNC(=O)OCC(C)C | 43 | 50 | <1
- CC(=O)CNC(=O)OCC(C)C: CC(=O)CN=C(O)OCC(C)C | 81 | 87 | <1
- CC(=O)CNC(=O)OCC(C)C: C=C(O)CN=C(O)OCC(C)C | 128 | 132 | <1
- CC(=O)CNC(=O)OCC(C)C: CC(O)=CN=C(O)OCC(C)C | 102 | 107 | <1